Computed heats of reaction (isolated molecules, 298.15 K, ±0.7 kcal/mol)

{"reaction": "CN(C)c1c[nH]c2c(Cl)c(C=O)ccc12 + hydrogen chloride, Cl → CN(C)c1c[nH]c2cc(C=O)ccc12 + chlorine, ClCl", "type": "reverse of the chlorination of the aromatic ring", "delta_h_kcal_per_mol": 28.2}
{"reaction": "Oc1cccc(OCCCBr)c1 → C=CCOc1cccc(O)c1 + hydrogen bromide, Br", "type": "reverse of the addition of hydrogen bromide to the C=C bond", "delta_h_kcal_per_mol": 19.0}
{"reaction": "OCCC=CCC1CCC1 → OCCC=C=CC1CCC1 + hydrogen, [H][H]", "type": "reverse of the hydrogenation of the C=C bond", "delta_h_kcal_per_mol": 39.3}
{"reaction": "ethane, CC + CSN1CC(OC=O)CC1=O → CSN1CC(OC(C)=O)CC1=O + methane, C", "type": "reverse of the exchange of groups with methane", "delta_h_kcal_per_mol": -10.4}
{"reaction": "CC(=O)ON1CCC(S)C(Cl)C1 + hydrogen chloride, Cl → CC(=O)ON1CCC(S)CC1 + chlorine, ClCl", "type": "reverse of the chlorination of a saturated carbon", "delta_h_kcal_per_mol": 30.2}
{"reaction": "CC=CS(C)(=O)=O + O=CCS → CS(=O)(=O)C=CC(S)C=O + methane, C", "type": "reverse of the exchange of groups with methane", "delta_h_kcal_per_mol": -1.6}
{"reaction": "O=C(O)c1cccc2ccc(C(F)(F)F)c(Cl)c12 + hydrogen chloride, Cl → O=C(O)c1cccc2ccc(C(F)(F)F)cc12 + chlorine, ClCl", "type": "reverse of the chlorination of the aromatic ring", "delta_h_kcal_per_mol": 17.9}
{"reaction": "C=CCC=NCNC(C)=O → C#CCC=NCNC(C)=O + hydrogen, [H][H]", "type": "reverse of the hydrogenation of the C#C bond to C=C", "delta_h_kcal_per_mol": 40.8}
{"reaction": "CCN(C)N=O + fluoroform, FC(F)F → CN(CC(F)(F)F)N=O + methane, C", "type": "reverse of the exchange of groups with methane", "delta_h_kcal_per_mol": -5.2}
{"reaction": "COCC(Cl)C(CC(N)=O)NC(C)=O + hydrogen chloride, Cl → COCCC(CC(N)=O)NC(C)=O + chlorine, ClCl", "type": "reverse of the chlorination of a saturated carbon", "delta_h_kcal_per_mol": 28.5}
{"reaction": "Oc1c(Cl)ncnc1OCC(O)Cl + hydrogen bromide, Br → Oc1c(Cl)ncnc1OCC(O)Br + hydrogen chloride, Cl", "type": "reverse of the exchange of bromine for chlorine", "delta_h_kcal_per_mol": -2.7}
{"reaction": "NC1CCOC1=O + hydrogen bromide, Br → O=C1OCCC1Br + ammonia, N", "type": "reverse of the exchange of bromine for amino", "delta_h_kcal_per_mol": -1.0}